Calculated forces (±0.00018 hartree/bohr), one bond to hydrogen stretched or pressed. Atoms in the order of the SMILES, hydrogens last

molecule	bond	relaxed length (bohr)	length (bohr)	force on H, away from its neighbour (hartree/bohr)	energy above the relaxed shape (hartree)
Cc1ccc(C/C(O)=C\S)cc1	C1–H13	2.056	2.672	-0.0881	0.0367